Bonds broken and formed, calculated (isolated molecules, 298.15 K, bond dissociation enthalpies in kcal/mol, ±0.5 kcal/mol)

N#CC1CCC(C(N)=O)C1 + N -> NN + N#CC1CCC(C=O)C1: ΔH 51.6 kcal/mol
  broken: N-C in N#CC1CCC(C(N)=O)C1 99.9, N-H in N 107.2
  formed: N-N in NN 65.4, C-H in N#CC1CCC(C=O)C1 90.1